## Bond dissociation enthalpies of CC(C)N1CCN(Br)CC1 (calculated, gas phase, 298.15 K, some bonds left out, ±2 kJ/mol)

| bond | radicals formed | bond dissociation enthalpy (kJ/mol) |
| --- | --- | --- |
| C-H | [CH2]C(C)N1CCN(Br)CC1 + hydrogen atom, [H] | 423.0 |
| C-H | C[C](C)N1CCN(Br)CC1 + hydrogen atom, [H] | 384.9 |
| C-H | CC(C)N1[CH]CN(Br)CC1 + hydrogen atom, [H] | 383.1 |
| C-C | methyl radical, [CH3] + C[CH]N1CCN(Br)CC1 | 339.6 |
| C-N | isopropyl radical, C[CH]C + BrN1CC[N]CC1 | 330.8 |
| Br-N | CC(C)N1CC[N]CC1 + bromine atom, [Br] | 204.0 |